Vibrations of C=CC[C@H](C#N)CCC#N, C8H10N2, computed (isolated molecules, harmonic):

Harmonic vibrations (cm^-1): 38, 74, 78, 89, 134, 173, 239, 254, 310, 369, 391, 420, 551, 556, 592, 725, 755, 839, 878, 917, 939, 948, 1016, 1026, 1033, 1074, 1111, 1169, 1210, 1229, 1272, 1299, 1326, 1356, 1365, 1388, 1396, 1464, 1483, 1488, 1494, 1697, 2288, 2298, 3043, 3058, 3062, 3066, 3095, 3115, 3120, 3143, 3153, 3239
Zero-point energy: 429.7 kJ/mol
Entropy at 298.15 K (vibrations below 60 cm^-1 counted as 60): 432.8 J/(mol K)
Rotational constants (GHz): 2.055, 0.773, 0.658